**Deprotonation enthalpies of Nc1ccc(C2CC(=O)OC2=O)cc1, calculated (isolated molecules, 298.15 K, ±2 kJ/mol)**

| ion formed | atom | deprotonation enthalpy (kJ/mol) |
| --- | --- | --- |
| Nc1ccc([C-]2CC(=O)OC2=O)cc1 | C | 1407.3 |
| Nc1ccc(C2[CH-]C(=O)OC2=O)cc1 | C | 1453.2 |
| [NH-]c1ccc(C2CC(=O)OC2=O)cc1 | N | 1488.9 |